# Vibrations (computed, isolated molecules, harmonic)

## CN(CCCl)C(=O)CC(F)(F)F, C6H9ClF3NO

Frequencies (harmonic, cm-1): 34, 45, 58, 72, 120, 137, 166, 194, 245, 269, 325, 375, 418, 461, 502, 530, 543, 590, 630, 688, 716, 794, 868, 911, 942, 956, 1046, 1054, 1093, 1155, 1164, 1184, 1228, 1252, 1284, 1305, 1316, 1357, 1382, 1406, 1451, 1467, 1484, 1489, 1500, 1510, 1544, 1716, 3047, 3061, 3103, 3106, 3117, 3121, 3164, 3177, 3195
Zero-point energy: 98.7 kcal/mol
Entropy at 298.15 K (vibrations below 60 cm^-1 counted as 60): 475.1 J/(mol K)
Rotational constants (GHz): 1.848, 0.372, 0.351

## C=Cc1ccc(C(=O)OC)c(CO[C@@]2(Cl)CCC[C@@H]2N)c1, C16H20ClNO3

Frequencies (harmonic, cm-1): 13, 22, 30, 49, 66, 80, 101, 109, 119, 146, 153, 167, 171, 197, 221, 238, 267, 297, 307, 314, 323, 344, 354, 386, 437, 448, 474, 508, 534, 552, 575, 586, 617, 637, 655, 709, 731, 758, 780, 806, 826, 844, 863, 894, 916, 929, 932, 943, 953, 988, 998, 1006, 1016, 1024, 1027, 1044, 1051, 1078, 1119, 1131, 1174, 1178, 1186, 1196, 1202, 1220, 1224, 1243, 1255, 1260, 1272, 1285, 1307, 1315, 1321, 1329, 1334, 1344, 1349, 1364, 1413, 1432, 1440, 1474, 1478, 1491, 1496, 1497, 1508, 1512, 1519, 1544, 1616, 1656, 1667, 1681, 1772, 3027, 3050, 3063, 3065, 3065, 3077, 3109, 3115, 3126, 3136, 3147, 3154, 3161, 3169, 3180, 3196, 3221, 3248, 3492, 3577
Zero-point energy: 212.7 kcal/mol
Entropy at 298.15 K (vibrations below 60 cm^-1 counted as 60): 630.8 J/(mol K)
Rotational constants (GHz): 0.407, 0.177, 0.138